Conformers of CC(=O)CCC(=O)/C=C(\O)Cc1ccccc1 (computed, isolated molecules, atoms numbered as in the SMILES, hydrogens last, ±0.1 kcal/mol):

conformer: shape | relative energy (kcal/mol)
- 1: C1-C2-C4-C5 148°; C2-C4-C5-C6 -67°; C4-C5-C6-O7 1°; C5-C6-C8-C9 -179°; C8-C9-O10-H26 0°; hydrogen bond O10-H···O7 1.66 Å | 0.00
- 2: C1-C2-C4-C5 -158°; C2-C4-C5-C6 67°; C4-C5-C6-O7 8°; C5-C6-C8-C9 -179°; C8-C9-O10-H26 -1°; hydrogen bond O10-H···O7 1.66 Å | 0.96
- 3: C1-C2-C4-C5 -179°; C2-C4-C5-C6 179°; C4-C5-C6-O7 -3°; C5-C6-C8-C9 180°; C8-C9-O10-H26 -1°; hydrogen bond O10-H···O7 1.65 Å | 1.88
- 4: C1-C2-C4-C5 -176°; C2-C4-C5-C6 -180°; C4-C5-C6-O7 7°; C5-C6-C8-C9 -180°; C8-C9-O10-H26 -1°; hydrogen bond O10-H···O7 1.66 Å | 1.89
- 5: C1-C2-C4-C5 -180°; C2-C4-C5-C6 -178°; C4-C5-C6-O7 79°; C5-C6-C8-C9 179°; C8-C9-O10-H26 0°; hydrogen bond O10-H···O7 1.63 Å | 2.14